# Bonds broken and formed (calculated, gas phase, 298.15 K, bond dissociation enthalpies in kcal/mol, ±0.6 kcal/mol)

CC(C)(C)c1ccc([N+](=O)[O-])[nH]1 + hydrogen sulfide, S -> CC(C)(C)S + O=[N+]([O-])c1ccc[nH]1; broken C-C in CC(C)(C)c1ccc([N+](=O)[O-])[nH]1 109.1, S-H in hydrogen sulfide, S 90.9; formed C-S in CC(C)(C)S 73.0, C-H in O=[N+]([O-])c1ccc[nH]1 120.3; ΔH 200.0 - 193.3 = 6.7 kcal/mol